Conformers, calculated (gas phase, atoms numbered as in the SMILES, hydrogens last, ±0.4 kJ/mol)

CN[C@@]1(N(C)[C@H](SC)S(N)(=O)=O)C[C@@H](C=O)[C@@](NN)(P(C)C)C1

conformer,shape,relative energy (kJ/mol)
1,C1-N2-C3-N4 -87°; N2-C3-N4-C5 55°; C3-N4-C6-S7 -148°; N4-C6-S7-C8 75°; N4-C6-S9-N10 -164°; hydrogen bond N2-H···O11 2.04 Å,0.0
2,C1-N2-C3-N4 -57°; N2-C3-N4-C5 -54°; C3-N4-C6-S7 -115°; N4-C6-S7-C8 151°; N4-C6-S9-N10 -64°,1.2
3,C1-N2-C3-N4 89°; N2-C3-N4-C5 -58°; C3-N4-C6-S7 -97°; N4-C6-S7-C8 155°; N4-C6-S9-N10 -64°,12.2
4,C1-N2-C3-N4 78°; N2-C3-N4-C5 -90°; C3-N4-C6-S7 -102°; N4-C6-S7-C8 143°; N4-C6-S9-N10 -61°,13.6
5,C1-N2-C3-N4 143°; N2-C3-N4-C5 60°; C3-N4-C6-S7 -167°; N4-C6-S7-C8 155°; N4-C6-S9-N10 39°; hydrogen bond N10-H···N2 2.15 Å,21.2

CN[C@@]1(N(C)C)C[C@H](B(O)O)Cc2ccccc21

conformer,shape,relative energy (kJ/mol)
1,C1-N2-C3-N4 63°; N2-C3-N4-C5 52°; C7-C8-B9-O10 -110°; C8-B9-O10-H32 7°; C8-B9-O11-H33 -179°,0.0
2,C1-N2-C3-N4 63°; N2-C3-N4-C5 53°; C7-C8-B9-O10 -159°; C8-B9-O10-H32 2°; C8-B9-O11-H33 -3°,8.3
3,C1-N2-C3-N4 54°; N2-C3-N4-C5 53°; C7-C8-B9-O10 170°; C8-B9-O10-H32 -2°; C8-B9-O11-H33 1°,8.5
4,C1-N2-C3-N4 63°; N2-C3-N4-C5 54°; C7-C8-B9-O10 -117°; C8-B9-O10-H32 180°; C8-B9-O11-H33 -179°,9.9
5,C1-N2-C3-N4 63°; N2-C3-N4-C5 54°; C7-C8-B9-O10 173°; C8-B9-O10-H32 179°; C8-B9-O11-H33 -179°,10.3

CNC1(N(C)C)CCCC1

conformer,shape,relative energy (kJ/mol)
1,C1-N2-C3-N4 -52°; N2-C3-N4-C5 174°,0.0
2,C1-N2-C3-N4 72°; N2-C3-N4-C5 67°,4.1
3,C1-N2-C3-N4 80°; N2-C3-N4-C5 61°,7.8
4,C1-N2-C3-N4 167°; N2-C3-N4-C5 54°,10.2
5,C1-N2-C3-N4 163°; N2-C3-N4-C5 -62°,13.1